## Geometry, calculated (gas phase, Å, at the energy minimum)

### C=C(O)CO/C=C/Cl, C5H7ClO2

Rotational constants (GHz): 3.008, 0.866, 0.772

15
C=C(O)CO/C=C/Cl
H -1.8882 0.5357 -2.1235
H -0.3846 -1.4997 0.4297
H 0.8380 -0.6842 -1.3017
C 0.4365 0.3532 1.1418
H 1.8598 -1.1644 1.3191
C 1.6558 -0.1090 1.4081
C 0.0403 -0.2968 -1.9110
O -1.5823 0.0881 -0.1746
O 0.1357 1.6738 1.2556
C -0.7275 -0.5279 0.7853
H 2.4437 0.5541 1.7288
H -0.7217 1.8193 0.8422
Cl 0.4010 -0.1933 -3.5955
H -1.3627 -0.6675 1.6582
C -1.1435 0.1187 -1.4624

### C=C(O)CO/C=C\Cl, C5H7ClO2

Rotational constants (GHz): 4.700, 0.713, 0.696

15
C=C(O)CO/C=C\Cl
H 1.9433 0.2948 -0.9584
C 1.0451 0.4464 -0.3626
H -3.3398 0.3390 -1.0195
H 1.3650 -0.5566 2.9530
H -1.3159 0.6610 0.3002
C -1.2599 0.3115 -0.7235
O 0.9613 -1.7338 0.6583
C 1.0899 -0.3969 0.8747
H 1.3962 1.1585 2.2315
H 0.9575 1.5018 -0.1057
C 1.2871 0.0945 2.0964
H 0.6152 -1.8615 -0.2314
Cl -2.3502 -0.4342 -3.0569
C -2.3692 0.1349 -1.4366
O -0.0257 0.0406 -1.2195

### C=C(O)CO/C=C/NC(C)=O, C7H11NO3

Rotational constants (GHz): 3.407, 0.362, 0.336

22
C=C(O)CO/C=C/NC(C)=O
H 1.7449 0.2655 -1.4438
H -0.2393 4.9949 1.2072
H 1.0195 2.5492 -0.8175
C -0.1467 -1.9778 0.0561
O 0.8906 -1.4278 -0.7477
H -1.1093 -1.5975 -0.3021
C 0.1669 0.7772 -0.1180
H 0.4780 -3.1732 -1.8795
C -0.2675 -4.3156 0.9051
H -1.0580 4.8913 -0.3454
N 0.3111 2.1666 -0.2185
C -0.0835 -3.4638 -0.1002
H -0.4232 -3.9403 1.9035
C 0.9523 -0.0684 -0.7891
H -0.0169 -1.6944 1.1010
H 0.6996 4.6816 -0.2683
O -1.3697 2.6210 1.2261
C -0.2389 4.4875 0.2468
H -0.2791 -5.3801 0.7333
C -0.4957 3.0212 0.4810
O 0.0903 -3.8981 -1.3789
H -0.6255 0.4810 0.5489

### C=C(O)CO/C=C\NC(C)=O, C7H11NO3

Rotational constants (GHz): 3.359, 0.386, 0.373

22
C=C(O)CO/C=C\NC(C)=O
H -0.7728 1.9727 4.0234
O -0.3789 -3.3219 -2.1336
C 0.3743 -2.3730 -2.2216
H 0.8171 -1.9702 -4.2554
C -0.5102 -1.3234 -0.2315
H -0.9297 2.4875 0.0907
O 0.3499 0.7298 0.4918
C 0.5116 1.5222 1.6686
H 0.7850 0.9000 2.5205
H -1.1891 -2.1559 -0.1644
H 1.0166 -0.5890 -1.4098
C -1.2439 2.4559 3.1828
C -0.5170 -0.3284 0.6539
H 1.3324 2.1996 1.4379
C 1.3636 -2.2230 -3.3485
H 1.8539 -3.1787 -3.5090
H 2.1104 -1.4544 -3.1611
C -0.7341 2.3030 1.9628
N 0.3665 -1.3484 -1.3119
H -1.2021 -0.2860 1.4876
O -1.2919 2.9071 0.8781
H -2.1119 3.0746 3.3489

### C=C(O)CO/C=C/[N+](=O)[O-], C5H7NO4

Rotational constants (GHz): 2.521, 0.684, 0.612

17
C=C(O)CO/C=C/[N+](=O)[O-]
O 3.0876 0.0080 1.9013
H -0.3145 -1.8873 -2.7482
O -1.0865 1.1652 0.2174
C -0.7513 0.7955 -1.1119
C -0.1331 1.0474 1.1457
H -0.4411 1.4225 2.1098
H 1.5094 0.0945 0.0922
O -0.2313 -0.9490 -2.5602
C -0.7897 -0.6863 -1.3439
H 0.2357 1.1804 -1.3764
C 1.0919 0.5372 0.9773
H -1.2870 -2.6424 -0.7522
N 1.9902 0.5140 2.1044
O 1.6258 0.9826 3.1755
H -1.7235 -1.2775 0.4272
H -1.4866 1.2844 -1.7469
C -1.2963 -1.5893 -0.5111

### C=C(O)CO/C=C/c1ccc(OC)cc1, C12H14O3

Rotational constants (GHz): 1.789, 0.217, 0.202

29
C=C(O)CO/C=C/c1ccc(OC)cc1
H -1.7289 0.3823 1.4931
H 1.3671 4.4665 4.4250
H -0.0246 -1.5742 -4.4796
O 0.3667 -3.9689 -2.2121
H 1.4117 -2.7373 -4.2622
H -0.1848 4.1553 3.6178
H 2.6791 2.4516 0.7230
C 0.0021 0.3965 0.2269
H 1.8391 0.7270 -0.8381
C 0.4446 -2.3831 -3.9423
C -0.1835 -2.9411 -2.9100
C 1.7212 1.9786 0.8851
C 1.2411 1.0165 0.0162
O -1.7382 -2.6727 -1.0680
C -0.4589 -0.6455 -0.7004
C -1.5732 -2.5622 -2.4765
C -1.2226 -1.6679 -0.3011
C -0.7462 0.8038 1.3288
O 1.5214 3.3086 2.7951
H -0.1574 -4.0913 -1.4130
H -1.5107 -1.8042 0.7316
H -0.1096 -0.5863 -1.7223
H -2.2890 -3.2725 -2.8872
C 0.7682 3.7167 3.9192
H -0.8886 2.0569 3.0561
H 0.5842 2.8808 4.5964
H -1.8236 -1.5573 -2.8174
C -0.2742 1.7677 2.2179
C 0.9675 2.3557 1.9980